# Calculated bond lengths and angles (isolated molecules, atoms numbered as in the SMILES, hydrogens last)

## Cc1nc(C[P@@](C)CBr)no1

bond: length (Å)
- C1-C2: 1.481
- C2:N3: 1.296
- N3:C4: 1.381
- C4-C5: 1.482
- C5-P6: 1.851
- P6-C7: 1.830
- P6-C8: 1.834
- C8-Br9: 1.958
- C4:N10: 1.303
- N10:O11: 1.405
- O11:C2: 1.335
- C1-H12: 1.088
- C1-H13: 1.085
- C1-H14: 1.087
- C5-H15: 1.092
- C5-H16: 1.090
- C7-H17: 1.089
- C7-H18: 1.089
- C7-H19: 1.089
- C8-H20: 1.086
- C8-H21: 1.087

angle: value (degrees)
- C1-C2-N3: 128.5
- C1-C2-O11: 117.8
- N3-C2-O11: 113.6
- C2-N3-C4: 102.2
- N3-C4-C5: 123.2
- N3-C4-N10: 114.4
- C5-C4-N10: 122.3
- C4-C5-P6: 112.1
- C5-P6-C7: 98.6
- C5-P6-C8: 101.1
- C7-P6-C8: 101.4
- P6-C8-Br9: 117.5
- C4-N10-O11: 103.3
- N10-O11-C2: 106.4

## O=C(Nc1ncns1)n1cnnn1

bond: length (Å)
- O1=C2: 1.204
- C2-N3: 1.351
- N3-C4: 1.382
- C4:N5: 1.305
- N5:C6: 1.365
- C6:N7: 1.309
- N7:S8: 1.652
- C2-N9: 1.419
- N9:C10: 1.349
- C10:N11: 1.306
- N11:N12: 1.370
- N12:N13: 1.280
- S8:C4: 1.717
- N13:N9: 1.355
- N3-H14: 1.010
- C6-H15: 1.079
- C10-H16: 1.074

angle: value (degrees)
- O1-C2-N3: 126.1
- O1-C2-N9: 121.1
- N3-C2-N9: 112.7
- C2-N3-C4: 121.7
- N3-C4-N5: 120.9
- N3-C4-S8: 125.8
- N5-C4-S8: 113.3
- C4-N5-C6: 107.2
- N5-C6-N7: 120.0
- C6-N7-S8: 108.0
- N7-S8-C4: 91.4
- C2-N9-C10: 128.7
- C2-N9-N13: 123.3
- C10-N9-N13: 108.0

## O=C(Nc1nnnc2c1CCNCN2)[C@@H]1CSC[C@@H]2CCC[C@@H]21

bond: length (Å)
- O1=C2: 1.212
- C2-N3: 1.386
- N3-C4: 1.404
- C4:N5: 1.341
- N5:N6: 1.313
- N6:N7: 1.311
- N7:C8: 1.347
- C8:C9: 1.402
- C9-C10: 1.499
- C10-C11: 1.528
- C11-N12: 1.451
- N12-C13: 1.429
- C13-N14: 1.471
- C2-C15: 1.520
- C15-C16: 1.524
- C16-S17: 1.820
- S17-C18: 1.807
- C18-C19: 1.525
- C19-C20: 1.540
- C20-C21: 1.528
- C21-C22: 1.526
- C22-C23: 1.533
- C9:C4: 1.386
- C23-C15: 1.537
- N14-C8: 1.377
- C23-C19: 1.559
- N3-H24: 1.009
- C10-H25: 1.090
- C10-H26: 1.093
- C11-H27: 1.093
- C11-H28: 1.090
- N12-H29: 1.012
- C13-H30: 1.088
- C13-H31: 1.094
- N14-H32: 1.012
- C15-H33: 1.094
- C16-H34: 1.087
- C16-H35: 1.089
- C18-H36: 1.090
- C18-H37: 1.090
- C19-H38: 1.093
- C20-H39: 1.092
- C20-H40: 1.089
- C21-H41: 1.093
- C21-H42: 1.089
- C22-H43: 1.090
- C22-H44: 1.091
- C23-H45: 1.093

angle: value (degrees)
- O1-C2-N3: 122.6
- O1-C2-C15: 123.8
- N3-C2-C15: 113.5
- C2-N3-C4: 122.7
- N3-C4-N5: 112.6
- N3-C4-C9: 123.2
- N5-C4-C9: 124.1
- C4-N5-N6: 119.3
- N5-N6-N7: 121.1
- N6-N7-C8: 120.7
- N7-C8-C9: 122.2
- N7-C8-N14: 113.8
- C9-C8-N14: 124.0
- C8-C9-C10: 124.8

## O=C(Nc1nnnc2c1CCNCN2)[C@@H]1CSC[C@H]2CCC[C@@H]21

bond: length (Å)
- O1=C2: 1.211
- C2-N3: 1.384
- N3-C4: 1.397
- C4:N5: 1.345
- N5:N6: 1.311
- N6:N7: 1.313
- N7:C8: 1.345
- C8:C9: 1.406
- C9-C10: 1.509
- C10-C11: 1.525
- C11-N12: 1.465
- N12-C13: 1.442
- C13-N14: 1.459
- C2-C15: 1.524
- C15-C16: 1.537
- C16-S17: 1.807
- S17-C18: 1.814
- C18-C19: 1.515
- C19-C20: 1.526
- C20-C21: 1.540
- C21-C22: 1.551
- C22-C23: 1.533
- C9:C4: 1.383
- C23-C15: 1.525
- N14-C8: 1.361
- C23-C19: 1.531
- N3-H24: 1.009
- C10-H25: 1.091
- C10-H26: 1.089
- C11-H27: 1.089
- C11-H28: 1.096
- N12-H29: 1.011
- C13-H30: 1.087
- C13-H31: 1.091
- N14-H32: 1.006
- C15-H33: 1.098
- C16-H34: 1.091
- C16-H35: 1.089
- C18-H36: 1.093
- C18-H37: 1.090
- C19-H38: 1.091
- C20-H39: 1.089
- C20-H40: 1.094
- C21-H41: 1.088
- C21-H42: 1.089
- C22-H43: 1.090
- C22-H44: 1.087
- C23-H45: 1.099

angle: value (degrees)
- O1-C2-N3: 122.2
- O1-C2-C15: 124.8
- N3-C2-C15: 113.0
- C2-N3-C4: 124.2
- N3-C4-N5: 112.5
- N3-C4-C9: 123.2
- N5-C4-C9: 124.1
- C4-N5-N6: 119.4
- N5-N6-N7: 121.2
- N6-N7-C8: 120.2
- N7-C8-C9: 122.7
- N7-C8-N14: 114.9
- C9-C8-N14: 122.4
- C8-C9-C10: 124.5

## O=C(Nc1nnnc2c1CCNCN2)[C@@H]1CSC[C@H]2CCC[C@H]21

bond: length (Å)
- O1=C2: 1.213
- C2-N3: 1.381
- N3-C4: 1.401
- C4:N5: 1.341
- N5:N6: 1.313
- N6:N7: 1.313
- N7:C8: 1.344
- C8:C9: 1.401
- C9-C10: 1.499
- C10-C11: 1.531
- C11-N12: 1.454
- N12-C13: 1.432
- C13-N14: 1.473
- C2-C15: 1.519
- C15-C16: 1.531
- C16-S17: 1.818
- S17-C18: 1.813
- C18-C19: 1.520
- C19-C20: 1.546
- C20-C21: 1.530
- C21-C22: 1.525
- C22-C23: 1.529
- C9:C4: 1.384
- C23-C15: 1.523
- N14-C8: 1.371
- C23-C19: 1.554
- N3-H24: 1.009
- C10-H25: 1.087
- C10-H26: 1.096
- C11-H27: 1.089
- C11-H28: 1.090
- N12-H29: 1.012
- C13-H30: 1.094
- C13-H31: 1.088
- N14-H32: 1.010
- C15-H33: 1.094
- C16-H34: 1.090
- C16-H35: 1.090
- C18-H36: 1.092
- C18-H37: 1.090
- C19-H38: 1.091
- C20-H39: 1.089
- C20-H40: 1.093
- C21-H41: 1.089
- C21-H42: 1.092
- C22-H43: 1.090
- C22-H44: 1.095
- C23-H45: 1.092

angle: value (degrees)
- O1-C2-N3: 122.7
- O1-C2-C15: 123.3
- N3-C2-C15: 114.0
- C2-N3-C4: 123.1
- N3-C4-N5: 112.8
- N3-C4-C9: 123.4
- N5-C4-C9: 123.7
- C4-N5-N6: 119.5
- N5-N6-N7: 120.9
- N6-N7-C8: 120.2
- N7-C8-C9: 122.4
- N7-C8-N14: 115.3
- C9-C8-N14: 122.2
- C8-C9-C10: 122.7

## C#CN1C[C@@H]2C[C@@H](C(C)(C)CF)CN[C@@]2(NN)[C@@H]2NCN[C@H]21

bond: length (Å)
- C1#C2: 1.206
- C2-N3: 1.355
- N3-C4: 1.477
- C4-C5: 1.525
- C5-C6: 1.529
- C6-C7: 1.548
- C7-C8: 1.547
- C8-C9: 1.528
- C8-C10: 1.530
- C8-C11: 1.524
- C11-F12: 1.390
- C7-C13: 1.527
- C13-N14: 1.462
- N14-C15: 1.466
- C15-N16: 1.466
- N16-N17: 1.434
- C15-C18: 1.518
- C18-N19: 1.456
- N19-C20: 1.483
- C20-N21: 1.483
- N21-C22: 1.454
- C22-N3: 1.455
- C15-C5: 1.540
- C22-C18: 1.521
- C1-H23: 1.060
- C4-H24: 1.095
- C4-H25: 1.089
- C5-H26: 1.092
- C6-H27: 1.093
- C6-H28: 1.091
- C7-H29: 1.097
- C9-H30: 1.089
- C9-H31: 1.090
- C9-H32: 1.089
- C10-H33: 1.092
- C10-H34: 1.088
- C10-H35: 1.088
- C11-H36: 1.089
- C11-H37: 1.092
- C13-H38: 1.098
- C13-H39: 1.088
- N14-H40: 1.011
- N16-H41: 1.016
- N17-H42: 1.010
- N17-H43: 1.016
- C18-H44: 1.097
- N19-H45: 1.014
- C20-H46: 1.089
- C20-H47: 1.089
- N21-H48: 1.014
- C22-H49: 1.096

angle: value (degrees)
- C1-C2-N3: 177.7
- C2-N3-C4: 113.1
- C2-N3-C22: 115.8
- C4-N3-C22: 110.6
- N3-C4-C5: 111.6
- C4-C5-C6: 111.8
- C4-C5-C15: 112.5
- C6-C5-C15: 111.8
- C5-C6-C7: 111.9
- C6-C7-C8: 113.9
- C6-C7-C13: 109.3
- C8-C7-C13: 113.6
- C7-C8-C9: 112.7
- C7-C8-C10: 110.3